# Isomers (calculated, isolated molecules, 298.15 K)

## C8H7BN4O3 (±1.1 kJ/mol)

| isomer | enthalpy above the lowest of these (kJ/mol) |
| --- | --- |
| O/N=C/c1cncc2ncnc(B(O)O)c12 | 0.0 |
| O/N=C\c1cncc2ncnc(B(O)O)c12 | 0.1 |

## C8H12 (±0.8 kJ/mol)

| isomer | enthalpy above the lowest of these (kJ/mol) |
| --- | --- |
| C=CC[C@H]1C[C@@H]1C=C | 0.0 |
| C=CC[C@H]1C[C@H]1C=C | 5.1 |

## C3H7FN2OS (±1.5 kJ/mol)

| isomer | enthalpy above the lowest of these (kJ/mol) |
| --- | --- |
| O=C(NCF)NCS | 0.0 |
| N[C@H](F)C(=O)NCS | 18.7 |
| N[C@H](S)C(=O)NCF | 26.0 |
| OCNC(=S)NCF | 43.6 |
| OCCNC(=S)NF | 253.8 |

## C4H8ClN (±0.7 kJ/mol)

| isomer | enthalpy above the lowest of these (kJ/mol) |
| --- | --- |
| NCC/C=C\Cl | 0.0 |
| NCC/C=C/Cl | 1.6 |

## C15H18BrN3O3S (±1.4 kJ/mol)

| isomer | enthalpy above the lowest of these (kJ/mol) |
| --- | --- |
| COC(=O)[C@H](O[C@H]1NC[C@@H](C#N)C[C@@H]1SC)c1cnccc1Br | 0.0 |
| COC(=O)[C@H](O[C@H]1NC[C@H](C#N)C[C@H]1SC)c1cnccc1Br | 1.8 |
| COC(=O)[C@H](O[C@H]1NC[C@H](C#N)C[C@@H]1SC)c1cnccc1Br | 2.8 |
| COC(=O)[C@H](O[C@H]1NC[C@@H](C#N)C[C@H]1SC)c1cnccc1Br | 7.0 |

## C7H12O3S (±2 kJ/mol)

| isomer | enthalpy above the lowest of these (kJ/mol) |
| --- | --- |
| COC(=O)[C@H](CC=O)CSC | 0.0 |
| C=C[C@H](CC=O)CS(C)(=O)=O | 93.3 |
| C[S@](=O)[C@@H](CC=O)C[C@@H]1CO1 | 199.3 |
| C[S@](=O)C[C@H](CC=O)[C@@H]1CO1 | 200.7 |

## C12H14O3 (±3 kJ/mol)

| isomer | enthalpy above the lowest of these (kJ/mol) |
| --- | --- |
| COC(=O)/C=C(\O)CCc1ccccc1 | 0.0 |
| O=C(O)CC/C(O)=C/Cc1ccccc1 | 2.1 |
| COC(=O)C/C(O)=C/Cc1ccccc1 | 44.5 |
| COc1ccc(/C=C(/C)CC(=O)O)cc1 | 45.1 |
| COc1ccc(C/C(O)=C/C(C)=O)cc1 | 57.6 |
| COc1ccc(/C=C(\O)CC(C)=O)cc1 | 97.5 |

## C5H6F2 (±1.4 kJ/mol)

| isomer | enthalpy above the lowest of these (kJ/mol) |
| --- | --- |
| C=CC(=C)C(F)F | 0.0 |
| FCC#CCCF | 97.7 |